Conformers of O=C(CC1CC1)[C@H](O)Br, computed (isolated molecules, atoms numbered as in the SMILES, hydrogens last, machine-learned potential, ±0.004 eV)

conformer: shape | relative energy (eV)
1: O1-C2-C3-C4 23°; C2-C3-C4-C5 152°; O1-C2-C7-O8 15°; C2-C7-O8-H18 -22°; hydrogen bond O8-H···O1 2.04 Å | 0.000
2: O1-C2-C3-C4 -98°; C2-C3-C4-C5 -89°; O1-C2-C7-O8 13°; C2-C7-O8-H18 -21°; hydrogen bond O8-H···O1 2.03 Å | 0.005
3: O1-C2-C3-C4 -150°; C2-C3-C4-C5 146°; O1-C2-C7-O8 11°; C2-C7-O8-H18 -20°; hydrogen bond O8-H···O1 2.02 Å | 0.005
4: O1-C2-C3-C4 -10°; C2-C3-C4-C5 -86°; O1-C2-C7-O8 14°; C2-C7-O8-H18 -22°; hydrogen bond O8-H···O1 2.03 Å | 0.028
5: O1-C2-C3-C4 -82°; C2-C3-C4-C5 50°; O1-C2-C7-O8 16°; C2-C7-O8-H18 -23°; hydrogen bond O8-H···O1 2.05 Å | 0.053